Calculated positions (Å), displacements from the relaxed shape (Å), forces (eV/Å, ±0.009) and work on the way back, half of force times distance (eV), a distorted molecule. Atoms in the order of the SMILES, hydrogens last

**C=C[C@H](OC)OC=N**

{"atoms": ["C", "C", "C", "O", "C", "O", "C", "N", "H", "H", "H", "H", "H", "H", "H", "H", "H"],
 "positions": [[1.562, -1.734, -1.525], [1.62, -0.709, -0.679], [0.294, -0.03, -0.276], [0.58, 1.366, -0.466], [-0.587, 2.14, -0.233], [0.298, -0.198, 1.209], [-0.893, -0.55, 1.713], [-1.954, -0.676, 1.032], [0.615, -2.08, -1.918], [2.454, -2.25, -1.844], [2.559, -0.352, -0.278], [-0.507, -0.363, -0.683], [-1.433, 1.745, -0.796], [-0.843, 2.153, 0.827], [-0.36, 3.148, -0.563], [-0.798, -0.705, 2.785], [-2.716, -0.949, 1.641]],
 "displacements": [[0.0, 0.0, 0.0], [0.0, 0.0, 0.0], [-0.109, -0.046, -0.056], [0.0, 0.0, 0.0], [0.0, 0.0, 0.0], [0.0, 0.0, 0.0], [0.0, 0.0, 0.0], [0.0, 0.0, 0.0], [0.0, 0.0, 0.0], [0.0, 0.0, 0.0], [0.0, 0.0, 0.0], [0.0, 0.0, 0.0], [0.0, 0.0, 0.0], [0.0, 0.0, 0.0], [0.0, 0.0, 0.0], [0.0, 0.0, 0.0], [0.0, 0.0, 0.0]],
 "forces": [[0.239, -0.091, -0.05], [-1.787, -0.214, -0.402], [9.371, 3.617, 4.012], [-1.215, -1.41, -0.268], [0.026, 0.206, -0.041], [-1.116, -0.308, -1.142], [0.208, -0.001, 0.377], [-0.054, -0.024, -0.046], [0.028, -0.018, -0.014], [0.012, -0.058, -0.04], [-0.299, 0.218, 0.147], [-5.29, -2.036, -2.58], [-0.024, 0.067, -0.001], [-0.004, 0.002, 0.013], [-0.041, 0.05, 0.005], [-0.048, -0.002, 0.043], [-0.007, 0.0, -0.01]],
 "work": [[0.0], [0.0], [0.706], [0.0], [0.0], [0.0], [0.0], [0.0], [0.0], [0.0], [0.0], [0.0], [0.0], [0.0], [0.0], [0.0], [0.0]]}

Sum of the work: 0.706 eV. Energy above the relaxed shape: 0.656 eV